Computed conformers (isolated molecules, atoms numbered as in the SMILES, hydrogens last, ±0.004 eV)

C=CCc1ccc(C(C)C)cc1

| conformer | shape | energy above the lowest (eV) |
| --- | --- | --- |
| 1 | C1-C2-C3-C4 0°; C2-C3-C4-C5 89°; C6-C7-C8-C9 62° | 0.000 |
| 2 | C1-C2-C3-C4 -119°; C2-C3-C4-C5 -115°; C6-C7-C8-C9 -67° | 0.008 |
| 3 | C1-C2-C3-C4 -121°; C2-C3-C4-C5 -100°; C6-C7-C8-C9 -117° | 0.009 |
| 4 | C1-C2-C3-C4 -120°; C2-C3-C4-C5 -101°; C6-C7-C8-C9 -61° | 0.011 |
| 5 | C1-C2-C3-C4 -1°; C2-C3-C4-C5 -88°; C6-C7-C8-C9 -157° | 0.017 |

C=CCc1ccc(C2CCC2)cc1

| conformer | shape | energy above the lowest (eV) |
| --- | --- | --- |
| 1 | C1-C2-C3-C4 0°; C2-C3-C4-C5 88°; C6-C7-C8-C9 -53° | 0.000 |
| 2 | C1-C2-C3-C4 -120°; C2-C3-C4-C5 -123°; C6-C7-C8-C9 -124° | 0.004 |
| 3 | C1-C2-C3-C4 0°; C2-C3-C4-C5 -88°; C6-C7-C8-C9 144° | 0.007 |
| 4 | C1-C2-C3-C4 0°; C2-C3-C4-C5 -89°; C6-C7-C8-C9 -37° | 0.008 |
| 5 | C1-C2-C3-C4 120°; C2-C3-C4-C5 -74°; C6-C7-C8-C9 125° | 0.010 |

C=CCc1ccc(C=C)cc1

| conformer | shape | energy above the lowest (eV) |
| --- | --- | --- |
| 1 | C1-C2-C3-C4 1°; C2-C3-C4-C5 -93°; C6-C7-C8-C9 176° | 0.000 |
| 2 | C1-C2-C3-C4 0°; C2-C3-C4-C5 -87°; C6-C7-C8-C9 -176° | 0.000 |
| 3 | C1-C2-C3-C4 -119°; C2-C3-C4-C5 58°; C6-C7-C8-C9 2° | 0.002 |
| 4 | C1-C2-C3-C4 -121°; C2-C3-C4-C5 71°; C6-C7-C8-C9 6° | 0.006 |
| 5 | C1-C2-C3-C4 -119°; C2-C3-C4-C5 61°; C6-C7-C8-C9 175° | 0.006 |

C=CCc1ccc(N(C)C)cc1

| conformer | shape | energy above the lowest (eV) |
| --- | --- | --- |
| 1 | C1-C2-C3-C4 0°; C2-C3-C4-C5 -89°; C6-C7-N8-C9 -162° | 0.000 |
| 2 | C1-C2-C3-C4 1°; C2-C3-C4-C5 -93°; C6-C7-N8-C9 18° | 0.000 |
| 3 | C1-C2-C3-C4 -119°; C2-C3-C4-C5 -122°; C6-C7-N8-C9 19° | 0.005 |
| 4 | C1-C2-C3-C4 -121°; C2-C3-C4-C5 -100°; C6-C7-N8-C9 -19° | 0.012 |
| 5 | C1-C2-C3-C4 120°; C2-C3-C4-C5 125°; C6-C7-N8-C9 -177° | 0.022 |

C=CCc1ccc(S(C)(=O)=O)cc1

| conformer | shape | energy above the lowest (eV) |
| --- | --- | --- |
| 1 | C1-C2-C3-C4 0°; C2-C3-C4-C5 -89°; C6-C7-S8-C9 -89° | 0.000 |
| 2 | C1-C2-C3-C4 0°; C2-C3-C4-C5 89°; C6-C7-S8-C9 -90° | 0.001 |
| 3 | C1-C2-C3-C4 -121°; C2-C3-C4-C5 49°; C6-C7-S8-C9 89° | 0.004 |
| 4 | C1-C2-C3-C4 119°; C2-C3-C4-C5 -67°; C6-C7-S8-C9 86° | 0.005 |
| 5 | C1-C2-C3-C4 120°; C2-C3-C4-C5 98°; C6-C7-S8-C9 90° | 0.010 |

C=Cc1ccc(C(=O)O)cc1

| conformer | shape | energy above the lowest (eV) |
| --- | --- | --- |
| 1 | C1-C2-C3-C4 180°; C5-C6-C7-O8 180°; C6-C7-O9-H17 -180° | 0.000 |
| 2 | C1-C2-C3-C4 -174°; C5-C6-C7-O8 0°; C6-C7-O9-H17 180° | 0.001 |
| 3 | C1-C2-C3-C4 169°; C5-C6-C7-O8 -162°; C6-C7-O9-H17 6° | 0.264 |
| 4 | C1-C2-C3-C4 -166°; C5-C6-C7-O8 -18°; C6-C7-O9-H17 -7° | 0.265 |